Bond dissociation enthalpies (calculated, isolated molecules, 298.15 K, machine-learned potential, ±2 kJ/mol)

**C#Cc1ccc(S)nc1**

| bond | radicals formed | bond dissociation enthalpy (kJ/mol) |
| --- | --- | --- |
| C-C | [C]#C + Sc1cc[c]cn1 | 589 |
| C-H | [C]#Cc1ccc(S)nc1 + [H] | 546 |
| C-H | C#Cc1c[c]c(S)nc1 + [H] | 475 |
| C-H | C#Cc1[c]cc(S)nc1 + [H] | 475 |
| C-H | C#Cc1[c]nc(S)cc1 + [H] | 455 |
| S-H | C#Cc1ccc([S])nc1 + [H] | 359 |
| C-S | C#Cc1cc[c]nc1 + [SH] | 358 |

**C=Cc1ccc(F)cn1**

| bond | radicals formed | bond dissociation enthalpy (kJ/mol) |
| --- | --- | --- |
| C-F | C=Cc1cc[c]cn1 + [F] | 526 |
| C-H | C=Cc1c[c]c(F)cn1 + [H] | 480 |
| C-C | [CH]=C + Fc1cc[c]nc1 | 474 |
| C-H | C=Cc1[c]cc(F)cn1 + [H] | 471 |
| C-H | [CH]=Cc1ccc(F)cn1 + [H] | 466 |
| C-H | C=Cc1ccc(F)[c]n1 + [H] | 450 |
| C-H | C=[C]c1ccc(F)cn1 + [H] | 445 |

**C=Cc1ccc(F)nc1**

| bond | radicals formed | bond dissociation enthalpy (kJ/mol) |
| --- | --- | --- |
| C-F | C=Cc1cc[c]nc1 + [F] | 529 |
| C-C | [CH]=C + Fc1cc[c]cn1 | 493 |
| C-H | C=Cc1c[c]c(F)nc1 + [H] | 480 |
| C-H | C=Cc1[c]cc(F)nc1 + [H] | 470 |
| C-H | [CH]=Cc1ccc(F)nc1 + [H] | 464 |
| C-H | C=Cc1[c]nc(F)cc1 + [H] | 452 |
| C-H | C=[C]c1ccc(F)nc1 + [H] | 437 |

**C=Cc1ccc(N)nc1**

| bond | radicals formed | bond dissociation enthalpy (kJ/mol) |
| --- | --- | --- |
| C-C | [CH]=C + Nc1cc[c]cn1 | 494 |
| C-H | C=Cc1c[c]c(N)nc1 + [H] | 472 |
| C-H | C=Cc1[c]cc(N)nc1 + [H] | 468 |
| C-H | [CH]=Cc1ccc(N)nc1 + [H] | 464 |
| C-H | C=Cc1[c]nc(N)cc1 + [H] | 450 |
| C-N | C=Cc1cc[c]nc1 + [NH2] | 442 |
| C-H | C=[C]c1ccc(N)nc1 + [H] | 435 |
| N-H | C=Cc1ccc([NH])nc1 + [H] | 388 |

**C=Cc1ccc(O)cn1**

| bond | radicals formed | bond dissociation enthalpy (kJ/mol) |
| --- | --- | --- |
| C-C | [CH]=C + Oc1cc[c]nc1 | 474 |
| C-H | C=Cc1c[c]c(O)cn1 + [H] | 473 |
| C-H | C=Cc1[c]cc(O)cn1 + [H] | 472 |
| C-O | C=Cc1cc[c]cn1 + [OH] | 466 |
| C-H | [CH]=Cc1ccc(O)cn1 + [H] | 465 |
| C-H | C=[C]c1ccc(O)cn1 + [H] | 444 |
| C-H | C=Cc1ccc(O)[c]n1 + [H] | 441 |
| O-H | C=Cc1ccc([O])cn1 + [H] | 354 |